**Bond dissociation enthalpy by substituent (calculated, gas phase, 298.15 K, machine-learned potential, ±0.4 kcal/mol)**

substituent: molecule | product | bond dissociation enthalpy (kcal/mol)
- H: CC(=O)CC(C)N | C[CH]CC(C)=O + [NH2] | 87.6
- tert-butyl: CC(=O)CC(N)CC(C)(C)C | CC(=O)C[CH]CC(C)(C)C + [NH2] | 84.1
- acetyl: CC(=O)CC(N)CC(C)=O | CC(=O)C[CH]CC(C)=O + [NH2] | 86.2
- phenyl: CC(=O)CC(N)Cc1ccccc1 | CC(=O)C[CH]Cc1ccccc1 + [NH2] | 87.7
- benzyl: CC(=O)CC(N)CCc1ccccc1 | CC(=O)C[CH]CCc1ccccc1 + [NH2] | 85.3